# Computed bond strengths of C=C(C)CNC(=O)CS(C)=O (isolated molecules, 298.15 K, machine-learned potential, ±0.5 kcal/mol)

bond: radicals formed, bond dissociation enthalpy (kcal/mol)
- C-S: [CH2]C(=O)NCC(=C)C + C[S]=O, 53.4
- C-S: C=C(C)CNC(=O)C[S]=O + methyl radical ([CH3]), 56.5
- C-H: C=C(C)[CH]NC(=O)CS(C)=O + hydrogen atom ([H]), 80.7
- C-N: [CH2]C(=C)C + CS(=O)CC([NH])=O, 85.3
- C-H: [CH2]C(=C)CNC(=O)CS(C)=O + hydrogen atom ([H]), 89.2
- C-C: C=C(C)CN[C]=O + [CH2]S(C)=O, 90.3
- C-C: C=[C]C + [CH2]NC(=O)CS(C)=O, 91.5
- C-H: C=C(C)CNC(=O)[CH]S(C)=O + hydrogen atom ([H]), 97.0
- C-C: C=[C]CNC(=O)CS(C)=O + methyl radical ([CH3]), 100.0
- C-H: [CH2]S(=O)CC(=O)NCC(=C)C + hydrogen atom ([H]), 101.8
- C-N: C=C(C)C[NH] + CS(=O)C[C]=O, 102.2
- C-H: [CH]=C(C)CNC(=O)CS(C)=O + hydrogen atom ([H]), 112.2
- N-H: C=C(C)C[N]C(=O)CS(C)=O + hydrogen atom ([H]), 112.8